# Computed reaction energies (isolated molecules, 298.15 K, machine-learned potential, ±2 kJ/mol)

reaction: ΔH (kJ/mol)
- C=CC(CF)SC#N + [H][H] → CCC(CF)SC#N: -135.8
- C=CC(CF)SC#N + Br → CC(Br)C(CF)SC#N: -80.4
- C=CC(CF)SC#N + Cl → N#CSC(CF)CCCl: -70.6
- C=CC(CF)SC#N + Cl → CC(Cl)C(CF)SC#N: -67.5
- C=CC(CN)SC#N + O → C=CC(CN)SC(N)=O: -96.9
- C=CC(CN)SC#N + Br → CC(Br)C(CN)SC#N: -72.5
- C=CC(CN)SC#N + C → C=CC + N#CSCCN: 16.6
- C=CC(CN)SC#N + [H][H] → CCC(CN)SC#N: -129.7
- C=CC(COC)SC#N + Cl → COCC(CCCl)SC#N: -67.7
- C=CC(COC)SC#N + C=CC=C → COCC(SC#N)C1CC=CCC1: -165.4
- C=CC(COC)SC#N + Cl → COCC(SC#N)C(C)Cl: -66.9
- C=CC(COC)SC#N + O → C=CC(COC)SC(N)=O: -99.4